**Calculated geometry (isolated molecules, Å, at the energy minimum)**

21
C5H11NO3Si
H -1.03 -2.46 0.09
C 0.97 -1.41 0.19
H 0.11 2.87 -1.74
H 0.60 2.31 1.15
O -0.52 -3.28 -0.03
H -2.70 -0.09 -0.52
C -0.31 0.54 0.45
C 0.85 1.47 0.51
C -2.66 0.43 0.44
Si 1.28 2.15 -1.20
H 1.73 0.97 0.92
H -2.71 -0.30 1.24
O 1.67 -3.67 -0.13
H 1.58 -1.30 1.10
H 2.42 3.06 -1.07
C 0.76 -2.90 -0.01
H 1.57 -1.06 -0.65
H 1.63 1.03 -2.10
H -3.48 1.14 0.52
O -1.47 1.21 0.54
N -0.30 -0.72 0.30
SMILES: CO/C(C[SiH3])=N/CC(=O)O

21
C5H11NO3Si
C -0.34 1.26 -2.95
H -1.18 -3.47 0.57
H 0.26 -2.87 1.41
C -0.73 -2.61 1.03
H 0.08 2.64 1.40
H -1.57 -0.17 -1.97
H -0.41 -0.21 2.35
H 2.26 1.77 0.81
H 0.42 2.13 -1.50
H 1.17 -0.83 1.93
H 0.02 -0.77 -2.41
H 1.57 1.84 3.10
O -0.63 -1.64 -0.01
Si 1.11 1.64 1.71
H -1.36 -2.25 1.84
O 0.24 2.34 -2.43
C -0.51 0.09 -1.99
O -0.69 1.20 -4.10
N -0.01 0.44 -0.67
C 0.40 -0.11 1.63
C -0.09 -0.43 0.25
SMILES: CO/C(C[SiH3])=N\CC(=O)O

26
C7H15NO2Si
C -0.58 1.34 0.07
H 1.62 0.09 2.36
C 0.23 2.14 1.08
N -0.50 -0.07 0.41
H -0.18 1.53 -0.93
O -0.97 -2.24 -0.12
C -0.22 -2.60 1.04
H 3.27 0.69 2.01
C 1.68 1.71 1.01
Si -0.64 -0.78 -3.14
O 2.34 1.94 0.01
C -1.04 -0.91 -0.37
H -1.62 1.68 0.09
H 2.17 1.59 3.08
H -2.24 0.33 -1.63
H -0.26 -3.68 1.08
H -1.43 -0.49 -4.36
H 0.17 3.20 0.84
C 2.24 0.97 2.19
H -0.07 -2.13 -3.23
H 0.80 -2.25 0.95
H 0.44 0.21 -3.02
H -0.17 1.98 2.08
H -2.57 -1.41 -1.76
C -1.78 -0.66 -1.64
H -0.67 -2.17 1.93
SMILES: CO/C(C[SiH3])=N/CCC(C)=O